Conformers of CC(C)/C=N/C(=O)Cc1ccc([N+](=O)[O-])cc1, computed (isolated molecules, atoms numbered as in the SMILES, hydrogens last, ±0.1 kcal/mol):

conformer	shape	energy above the lowest (kcal/mol)
1	C1-C2-C4-N5 -5°; C4-N5-C6-O7 -62°; N5-C6-C8-C9 -55°; C6-C8-C9-C10 98°; C11-C12-N13-O14 178°	0.00
2	C1-C2-C4-N5 5°; C4-N5-C6-O7 60°; N5-C6-C8-C9 57°; C6-C8-C9-C10 82°; C11-C12-N13-O14 -179°	0.00
3	C1-C2-C4-N5 -114°; C4-N5-C6-O7 59°; N5-C6-C8-C9 56°; C6-C8-C9-C10 86°; C11-C12-N13-O14 2°	0.28
4	C1-C2-C4-N5 112°; C4-N5-C6-O7 -66°; N5-C6-C8-C9 -69°; C6-C8-C9-C10 -79°; C11-C12-N13-O14 -1°	0.30
5	C1-C2-C4-N5 -122°; C4-N5-C6-O7 -57°; N5-C6-C8-C9 -63°; C6-C8-C9-C10 -81°; C11-C12-N13-O14 -1°	0.37